## Conformers, computed (gas phase, atoms numbered as in the SMILES, hydrogens last, ±0.1 kcal/mol)

### C=C/C=C/[C@@H](O)OC=C

| conformer | shape | relative energy (kcal/mol) |
| --- | --- | --- |
| 1 | C1-C2-C3-C4 -179°; C3-C4-C5-O6 -124°; C4-C5-O6-H16 51°; C4-C5-O7-C8 166°; C5-O7-C8-C9 9° | 0.00 |
| 2 | C1-C2-C3-C4 180°; C3-C4-C5-O6 107°; C4-C5-O6-H16 52°; C4-C5-O7-C8 165°; C5-O7-C8-C9 9° | 0.79 |
| 3 | C1-C2-C3-C4 -180°; C3-C4-C5-O6 111°; C4-C5-O6-H16 54°; C4-C5-O7-C8 171°; C5-O7-C8-C9 -178° | 1.19 |
| 4 | C1-C2-C3-C4 -179°; C3-C4-C5-O6 -144°; C4-C5-O6-H16 -173°; C4-C5-O7-C8 -64°; C5-O7-C8-C9 176° | 1.37 |
| 5 | C1-C2-C3-C4 -180°; C3-C4-C5-O6 119°; C4-C5-O6-H16 173°; C4-C5-O7-C8 83°; C5-O7-C8-C9 -6° | 1.80 |

19
C=C/C=C/[C@@H](O)OC=C conformer 1, 0.00 kcal/mol
C -0.673 3.293 1.997
C 0.004 2.139 1.983
C -0.087 1.175 0.900
C 0.583 0.017 0.896
C 0.499 -1.026 -0.173
O 0.133 -2.270 0.366
O -0.406 -0.586 -1.157
C -0.388 -1.249 -2.349
C 0.260 -2.372 -2.651
H -1.330 3.563 1.181
H -0.585 3.988 2.818
H 0.657 1.889 2.811
H -0.729 1.419 0.063
H 1.233 -0.244 1.723
H 1.472 -1.197 -0.639
H -0.657 -2.131 0.897
H -0.999 -0.726 -3.070
H 0.182 -2.743 -3.661
H 0.830 -2.939 -1.935

19
C=C/C=C/[C@@H](O)OC=C conformer 2, 0.79 kcal/mol
C 0.517 -0.056 -4.031
C -0.292 0.023 -2.969
C 0.190 0.096 -1.600
C -0.613 0.181 -0.535
C -0.105 0.291 0.864
O -0.273 1.576 1.399
O -0.803 -0.681 1.615
C -0.303 -0.990 2.845
C 0.674 -0.374 3.509
H 0.124 -0.106 -5.035
H 1.592 -0.070 -3.913
H -1.367 0.036 -3.109
H 1.266 0.080 -1.456
H -1.692 0.187 -0.652
H 0.966 0.091 0.918
H -1.194 1.828 1.286
H -0.818 -1.850 3.247
H 0.964 -0.776 4.467
H 1.166 0.515 3.150

19
C=C/C=C/[C@@H](O)OC=C conformer 3, 1.19 kcal/mol
C -2.980 -2.264 -1.736
C -2.516 -1.465 -0.769
C -1.276 -0.717 -0.881
C -0.796 0.078 0.080
C 0.466 0.858 -0.064
O 0.250 2.241 -0.152
O 1.266 0.540 1.057
C 2.542 1.025 0.995
C 3.427 0.781 1.955
H -3.906 -2.807 -1.624
H -2.437 -2.389 -2.663
H -3.074 -1.353 0.153
H -0.720 -0.825 -1.808
H -1.325 0.194 1.021
H 0.988 0.594 -0.986
H -0.270 2.508 0.611
H 2.770 1.625 0.122
H 4.423 1.182 1.866
H 3.168 0.194 2.823

19
C=C/C=C/[C@@H](O)OC=C conformer 4, 1.37 kcal/mol
C -0.834 -0.328 -3.304
C 0.215 -0.425 -2.479
C 0.086 -0.530 -1.036
C 1.135 -0.617 -0.211
C 1.021 -0.759 1.276
O 2.070 -0.021 1.842
O -0.238 -0.370 1.790
C -0.554 0.953 1.633
C -1.739 1.422 2.007
H -0.705 -0.252 -4.373
H -1.845 -0.324 -2.920
H 1.221 -0.425 -2.884
H -0.918 -0.528 -0.626
H 2.146 -0.620 -0.599
H 1.092 -1.810 1.567
H 2.071 -0.189 2.788
H 0.221 1.574 1.206
H -1.953 2.471 1.885
H -2.490 0.777 2.438

### C=C/C=C/[C@@H](OC)OC=C

| conformer | shape | relative energy (kcal/mol) |
| --- | --- | --- |
| 1 | C1-C2-C3-C4 -180°; C3-C4-C5-O6 8°; C4-C5-O6-C7 -173°; C4-C5-O8-C9 -62°; C5-O8-C9-C10 -180° | 0.00 |
| 2 | C1-C2-C3-C4 -179°; C3-C4-C5-O6 -142°; C4-C5-O6-C7 -172°; C4-C5-O8-C9 -67°; C5-O8-C9-C10 179° | 0.28 |
| 3 | C1-C2-C3-C4 179°; C3-C4-C5-O6 22°; C4-C5-O6-C7 73°; C4-C5-O8-C9 166°; C5-O8-C9-C10 8° | 0.58 |
| 4 | C1-C2-C3-C4 180°; C3-C4-C5-O6 100°; C4-C5-O6-C7 56°; C4-C5-O8-C9 164°; C5-O8-C9-C10 9° | 1.03 |
| 5 | C1-C2-C3-C4 180°; C3-C4-C5-O6 127°; C4-C5-O6-C7 -173°; C4-C5-O8-C9 -64°; C5-O8-C9-C10 169° | 1.10 |

### C=C/C=C/[C@@H](OC=C)OC(F)(F)F

| conformer | shape | relative energy (kcal/mol) |
| --- | --- | --- |
| 1 | C1-C2-C3-C4 -179°; C3-C4-C5-O6 126°; C4-C5-O6-C7 -164°; C5-O6-C7-C8 -4°; C4-C5-O9-C10 87° | 0.00 |
| 2 | C1-C2-C3-C4 179°; C3-C4-C5-O6 128°; C4-C5-O6-C7 -170°; C5-O6-C7-C8 -178°; C4-C5-O9-C10 105° | 0.04 |
| 3 | C1-C2-C3-C4 -180°; C3-C4-C5-O6 18°; C4-C5-O6-C7 64°; C5-O6-C7-C8 -176°; C4-C5-O9-C10 150° | 0.06 |
| 4 | C1-C2-C3-C4 179°; C3-C4-C5-O6 5°; C4-C5-O6-C7 -169°; C5-O6-C7-C8 -173°; C4-C5-O9-C10 104° | 0.30 |
| 5 | C1-C2-C3-C4 180°; C3-C4-C5-O6 -128°; C4-C5-O6-C7 -165°; C5-O6-C7-C8 -168°; C4-C5-O9-C10 113° | 0.44 |

### C=C/C=C/[C@@H](OC=C)[S@@](C)=O

| conformer | shape | relative energy (kcal/mol) |
| --- | --- | --- |
| 1 | C1-C2-C3-C4 -179°; C3-C4-C5-O6 163°; C4-C5-O6-C7 -164°; C5-O6-C7-C8 -172°; C4-C5-S9-C10 -52° | 0.00 |
| 2 | C1-C2-C3-C4 -180°; C3-C4-C5-O6 134°; C4-C5-O6-C7 -159°; C5-O6-C7-C8 173°; C4-C5-S9-C10 67° | 0.98 |
| 3 | C1-C2-C3-C4 179°; C3-C4-C5-O6 135°; C4-C5-O6-C7 -80°; C5-O6-C7-C8 2°; C4-C5-S9-C10 -170° | 1.40 |
| 4 | C1-C2-C3-C4 -179°; C3-C4-C5-O6 130°; C4-C5-O6-C7 -142°; C5-O6-C7-C8 -21°; C4-C5-S9-C10 64° | 1.73 |
| 5 | C1-C2-C3-C4 32°; C3-C4-C5-O6 3°; C4-C5-O6-C7 -157°; C5-O6-C7-C8 -7°; C4-C5-S9-C10 -59° | 1.91 |

### C=C/C=C\[C@@H](OC=C)[S@@](C)=O

| conformer | shape | relative energy (kcal/mol) |
| --- | --- | --- |
| 1 | C1-C2-C3-C4 -174°; C3-C4-C5-O6 159°; C4-C5-O6-C7 -79°; C5-O6-C7-C8 4°; C4-C5-S9-C10 -53° | 0.00 |
| 2 | C1-C2-C3-C4 -176°; C3-C4-C5-O6 157°; C4-C5-O6-C7 -155°; C5-O6-C7-C8 -6°; C4-C5-S9-C10 -46° | 0.31 |
| 3 | C1-C2-C3-C4 -176°; C3-C4-C5-O6 158°; C4-C5-O6-C7 -162°; C5-O6-C7-C8 -169°; C4-C5-S9-C10 -50° | 0.88 |
| 4 | C1-C2-C3-C4 -179°; C3-C4-C5-O6 -4°; C4-C5-O6-C7 -156°; C5-O6-C7-C8 -6°; C4-C5-S9-C10 -59° | 1.80 |
| 5 | C1-C2-C3-C4 -178°; C3-C4-C5-O6 1°; C4-C5-O6-C7 -161°; C5-O6-C7-C8 -167°; C4-C5-S9-C10 -60° | 1.97 |

### C=C/C=C\[C@@H](OC=C)[S@](C)=O

| conformer | shape | relative energy (kcal/mol) |
| --- | --- | --- |
| 1 | C1-C2-C3-C4 180°; C3-C4-C5-O6 163°; C4-C5-O6-C7 -160°; C5-O6-C7-C8 174°; C4-C5-S9-C10 -68° | 0.00 |
| 2 | C1-C2-C3-C4 -175°; C3-C4-C5-O6 155°; C4-C5-O6-C7 -77°; C5-O6-C7-C8 3°; C4-C5-S9-C10 177° | 0.12 |
| 3 | C1-C2-C3-C4 -179°; C3-C4-C5-O6 162°; C4-C5-O6-C7 -148°; C5-O6-C7-C8 -24°; C4-C5-S9-C10 -77° | 0.76 |
| 4 | C1-C2-C3-C4 -176°; C3-C4-C5-O6 -22°; C4-C5-O6-C7 -160°; C5-O6-C7-C8 173°; C4-C5-S9-C10 -77° | 0.93 |
| 5 | C1-C2-C3-C4 177°; C3-C4-C5-O6 132°; C4-C5-O6-C7 -161°; C5-O6-C7-C8 -3°; C4-C5-S9-C10 74° | 1.18 |